Conformers (computed, gas phase, atoms numbered as in the SMILES, hydrogens last, ±0.4 kJ/mol)

O=C(C/C=N\O)N[C@H]1CCCN1C#CF:

conformer	shape	relative energy (kJ/mol)
1	O1-C2-C3-C4 -107°; C2-C3-C4-N5 -89°; C4-N5-O6-H19 -177°; O1-C2-N7-C8 13°; C2-N7-C8-C9 -64°; hydrogen bond N7-H···O6 2.09 Å	0.00
2	O1-C2-C3-C4 -105°; C2-C3-C4-N5 -89°; C4-N5-O6-H19 -178°; O1-C2-N7-C8 9°; C2-N7-C8-C9 -48°; hydrogen bond N7-H···O6 2.09 Å	3.11
3	O1-C2-C3-C4 107°; C2-C3-C4-N5 89°; C4-N5-O6-H19 179°; O1-C2-N7-C8 -12°; C2-N7-C8-C9 131°; hydrogen bond N7-H···O6 2.10 Å	3.85
4	O1-C2-C3-C4 -25°; C2-C3-C4-N5 -173°; C4-N5-O6-H19 180°; O1-C2-N7-C8 -8°; C2-N7-C8-C9 82°	5.89
5	O1-C2-C3-C4 -125°; C2-C3-C4-N5 -87°; C4-N5-O6-H19 -179°; O1-C2-N7-C8 -8°; C2-N7-C8-C9 69°; hydrogen bond N7-H···O6 2.09 Å	6.05

O=C(C/C=N/O)Nc1ccc2nncc(S(=O)(=O)C[N+](=O)[O-])c2c1:

conformer	shape	relative energy (kJ/mol)
1	O1-C2-C3-C4 131°; C2-C3-C4-N5 48°; C4-N5-O6-H28 169°; O1-C2-N7-C8 -18°; C2-N7-C8-C9 16°; hydrogen bond O6-H···O21 2.06 Å; hydrogen bond N7-H···N5 1.95 Å	0.00
2	O1-C2-C3-C4 -128°; C2-C3-C4-N5 -89°; C4-N5-O6-H28 176°; O1-C2-N7-C8 4°; C2-N7-C8-C9 157°	5.41
3	O1-C2-C3-C4 -138°; C2-C3-C4-N5 -94°; C4-N5-O6-H28 176°; O1-C2-N7-C8 -4°; C2-N7-C8-C9 -158°	5.58
4	O1-C2-C3-C4 -122°; C2-C3-C4-N5 -126°; C4-N5-O6-H28 -174°; O1-C2-N7-C8 -178°; C2-N7-C8-C9 -141°; hydrogen bond O6-H···O22 2.04 Å	11.03
5	O1-C2-C3-C4 -33°; C2-C3-C4-N5 -128°; C4-N5-O6-H28 -179°; O1-C2-N7-C8 -1°; C2-N7-C8-C9 9°	14.22